Reaction thermochemistry (computed, gas phase, 298.15 K, from a machine-learned potential, ±0.7 kcal/mol):

reaction: type | reaction enthalpy (kcal/mol) | ΔG (kcal/mol)
- CN=C=N + Cc1ccc(N)cc1 -> N=C=NCc1ccc(N)cc1 + C: reverse of the exchange of groups with methane | -4.6 | -1.6
- N=C=NC(Cl)c1ccc(N)cc1 + Cl -> N=C=NCc1ccc(N)cc1 + ClCl: reverse of the chlorination of a saturated carbon | 29.8 | 28.8